# Heats of reaction (calculated, isolated molecules, 298.15 K, machine-learned potential, ±0.5 kcal/mol)

reaction	type	ΔH (kcal/mol)
C=C=CCC#CC + [H][H] = CC#CCC=CC	hydrogenation of the C=C bond	-42.1
C=C=CCC(C)(C)C + BrBr = C=C(Br)C(Br)CC(C)(C)C	addition of bromine to the C=C bond	-36.8
C=C=CCC(N)=O + C = C=C=CCC + NC=O	exchange of groups with methane	7.5
C=C=CCC1CCC1 + Cl = C=CC(Cl)CC1CCC1	addition of hydrogen chloride to the C=C bond	-25.7
C=C=CCCC + ClCl = C=C=CCCCCl + Cl	chlorination of a saturated carbon	-28.6
C=C=CCCC#N + Br = CC(Br)=CCCC#N	addition of hydrogen bromide to the C=C bond	-29.8
C=C=CCCC(=O)O + BrBr = O=C(O)CCC=C(Br)CBr	addition of bromine to the C=C bond	-38.9
C=C=CCCC(C)=O + ClCl = C=C=CC(Cl)CC(C)=O + Cl	chlorination of a saturated carbon	-29.9